Distorted molecules: calculated positions (Å) and forces (kcal/mol/Å, ±0.2); atoms in the order of the SMILES, hydrogens last

C=CC/C=C/O[C@H](C=C)C1CCC1

Energy above the relaxed shape: 207.0 kcal/mol

atom x y z Fx Fy Fz
C1 3.798 -0.627 -1.863 -69.2 -14.2 91.5
C2 3.897 -1.638 -0.943 80.6 -23.0 -73.8
C3 2.994 -1.996 0.139 -83.1 -19.0 0.6
C4 1.657 -1.037 0.165 90.2 -190.1 -155.8
C5 1.390 -0.336 1.131 54.0 27.9 93.3
O6 0.387 0.384 1.190 -109.9 75.7 83.2
C7 -0.610 0.332 0.277 11.7 180.5 -37.3
C8 -0.079 1.347 -0.922 -61.5 -142.9 68.1
C9 -0.342 0.789 -2.039 107.5 199.4 -124.0
C10 -1.706 1.214 0.826 -128.8 -362.7 -119.0
C11 -2.704 0.225 1.991 25.1 284.7 14.9
C12 -3.860 0.846 1.202 -35.9 -38.2 46.1
C13 -3.165 1.222 -0.049 101.8 -213.6 60.9
H14 2.901 0.056 -1.632 36.2 -17.6 -23.9
H15 4.538 -0.429 -2.560 23.8 8.6 -29.2
H16 4.849 -2.396 -1.100 -54.3 43.7 12.4
H17 2.686 -3.174 0.067 14.6 65.3 3.2
H18 3.531 -1.877 1.066 -0.3 -0.9 13.3
H19 0.871 -1.237 -0.578 23.1 3.5 -0.5
H20 2.000 -0.227 1.957 32.2 5.7 36.3
H21 -0.926 -0.567 -0.129 -11.4 -42.5 -7.5
H22 0.210 2.258 -0.630 29.3 71.9 15.7
H23 -0.584 -0.081 -2.364 -40.7 -127.6 -31.4
H24 0.227 1.556 -3.043 -49.9 -54.1 55.0
H25 -1.687 2.006 1.201 44.6 277.6 129.7
H26 -2.347 0.615 3.001 -28.2 -16.6 -25.8
H27 -2.549 -0.670 1.869 36.9 -213.4 -30.9
H28 -4.334 1.652 1.686 2.2 35.8 19.1
H29 -4.729 0.191 1.179 -1.0 -11.2 -16.2
H30 -3.472 2.065 -0.364 -40.9 129.6 -81.2
H31 -3.168 0.158 -0.672 1.0 77.7 13.3

FC(F)(F)OCSSCCCl

Energy above the relaxed shape: 60.9 kcal/mol

atom x y z Fx Fy Fz
F1 -1.983 -1.494 0.054 11.8 -6.6 25.1
C2 -1.728 -1.135 1.326 -103.4 138.5 -38.7
F3 -2.615 0.015 1.597 26.4 -32.5 -29.7
F4 -2.120 -1.923 2.179 -53.3 -125.8 60.3
O5 -0.592 -0.694 1.637 93.5 37.7 -22.5
C6 0.492 -1.588 1.277 -13.9 0.6 110.2
S7 1.111 -1.441 -0.238 41.0 1.7 -98.5
S8 2.322 0.254 -0.202 -14.3 -16.4 -3.9
C9 1.091 1.443 -0.698 -11.4 89.8 126.4
C10 0.600 1.515 -2.000 -0.3 -124.6 -141.2
Cl11 -0.604 2.573 -2.474 -46.7 53.9 3.9
H12 1.261 -1.223 1.993 -10.7 -22.2 -4.0
H13 0.092 -2.616 1.498 22.8 15.8 -7.3
H14 0.175 1.383 -0.005 32.4 -4.0 -15.1
H15 1.496 2.524 -0.422 -6.7 -48.4 -6.9
H16 1.301 1.535 -2.832 23.4 14.7 12.2
H17 0.173 0.485 -2.356 9.5 27.8 29.7

CC(=O)[C@H](O)/C=C\F

Energy above the relaxed shape: 160.9 kcal/mol

atom x y z Fx Fy Fz
C1 1.190 -1.348 -0.105 -42.4 -57.2 -115.8
C2 1.136 0.081 -0.606 -121.7 -131.3 58.7
O3 2.131 0.535 -0.943 105.1 91.9 -49.6
C4 -0.270 0.809 -0.671 95.9 -152.4 161.0
O5 0.061 1.923 -0.982 92.3 315.6 -117.8
C6 -0.836 0.761 0.769 19.2 106.2 82.1
C7 -1.880 0.203 1.367 307.7 -84.1 -605.2
F8 -2.227 -0.957 0.491 -17.0 35.0 44.4
H9 2.092 -1.780 -0.685 -32.6 6.8 34.2
H10 1.209 -1.454 0.909 10.8 -3.1 62.6
H11 0.173 -2.018 -0.442 61.7 46.3 17.6
H12 -0.879 0.308 -1.226 -88.5 -74.2 -88.5
H13 1.063 2.196 -1.437 -88.4 -54.9 50.8
H14 -0.408 1.702 1.493 -21.5 -57.1 -51.1
H15 -2.256 0.218 2.062 -280.6 12.3 516.6

C(=CC1CC1)=CC1CC1

Energy above the relaxed shape: 126.2 kcal/mol

atom x y z Fx Fy Fz
C1 -0.520 -1.163 -0.128 -230.6 74.8 -103.3
C2 -1.840 -0.680 -0.681 91.6 -143.5 127.1
C3 -2.023 0.209 -1.733 -2.9 91.0 -24.6
C4 -2.255 1.651 -1.158 -5.9 19.3 -230.6
C5 -0.908 1.233 -2.046 -220.6 24.6 -121.8
C6 0.654 -1.256 0.280 65.1 23.7 82.7
C7 1.244 -0.506 1.463 -31.8 70.1 10.2
C8 2.722 -0.112 1.320 -177.6 25.1 244.0
C9 2.208 -1.205 2.358 -5.5 54.2 37.1
H10 -2.779 -1.244 -0.263 45.2 26.6 -17.0
H11 -2.785 -0.057 -2.481 17.6 2.3 3.2
H12 -2.136 1.959 -0.247 17.2 23.8 120.7
H13 -2.938 2.507 -1.880 43.2 -67.4 53.9
H14 -0.945 1.597 -3.235 1.6 -18.7 80.8
H15 -0.028 1.189 -1.699 143.5 -13.9 70.0
H16 1.212 -2.060 -0.056 34.2 -34.4 -16.9
H17 0.575 0.386 1.997 35.2 -61.8 -39.4
H18 3.020 0.810 1.612 18.7 54.1 26.4
H19 3.101 -0.484 0.626 141.1 -126.2 -250.9
H20 2.289 -2.260 2.171 14.3 -2.8 -0.1
H21 2.147 -0.864 3.471 6.5 -20.9 -51.3

C=C/C=C\[C@H](C=O)NC(C)=O

Energy above the relaxed shape: 31.5 kcal/mol

atom x y z Fx Fy Fz
C1 -1.125 -2.580 -2.497 -8.9 -15.6 37.2
C2 -0.982 -1.595 -1.583 19.6 -89.5 52.9
C3 -0.819 -0.252 -1.935 6.0 8.0 -25.5
C4 -0.661 0.745 -1.108 -23.4 -37.4 94.0
C5 -0.780 0.661 0.472 99.6 -67.5 -53.0
C6 -1.747 1.559 0.884 -62.2 141.8 91.6
O7 -1.537 2.577 1.650 -8.1 -80.0 -60.6
N8 0.562 0.973 1.029 -19.5 -18.6 -2.3
C9 1.497 -0.009 1.279 -22.4 0.1 -19.5
C10 2.722 0.441 1.980 0.7 32.8 84.9
O11 1.345 -1.164 0.907 -1.9 8.2 3.4
H12 -1.255 -2.353 -3.507 -2.6 9.7 -34.9
H13 -1.226 -3.652 -2.245 5.8 20.4 1.9
H14 -0.742 -1.967 -0.478 -17.8 26.8 -55.0
H15 -0.711 -0.003 -2.975 -3.2 -3.3 -10.6
H16 -0.547 1.688 -1.416 14.7 79.2 -29.9
H17 -1.057 -0.373 0.756 2.1 10.7 -3.5
H18 -2.793 1.430 0.547 10.3 -5.5 -2.1
H19 0.599 1.834 1.531 2.7 10.1 6.6
H20 2.699 -0.015 3.086 3.3 18.2 -56.8
H21 2.813 1.573 2.149 -8.8 -36.6 -9.9
H22 3.609 0.124 1.490 13.7 -12.0 -8.9

Nc1ccc(COC(=O)/C=C/[N+](=O)[O-])cc1

Energy above the relaxed shape: 11.6 kcal/mol

atom x y z Fx Fy Fz
N1 -0.975 4.549 0.084 34.6 31.1 -51.7
C2 -1.094 3.181 0.023 3.6 -20.4 5.2
C3 -1.542 2.475 1.141 -16.3 8.9 23.3
C4 -1.785 1.116 1.083 24.3 16.3 -28.0
C5 -1.469 0.393 -0.062 -22.3 -12.8 -3.5
C6 -1.705 -1.090 -0.131 4.0 7.9 19.7
O7 -0.552 -1.755 0.479 4.2 -12.9 -15.5
C8 0.472 -2.022 -0.385 -18.4 3.8 58.8
O9 0.486 -1.724 -1.525 1.7 7.5 -49.3
C10 1.565 -2.685 0.353 23.5 -6.2 22.8
C11 2.713 -2.983 -0.276 -34.4 3.3 -28.6
N12 3.773 -3.715 0.382 -25.9 43.0 -5.4
O13 3.714 -3.878 1.568 -3.6 -14.7 39.4
O14 4.689 -3.982 -0.334 46.1 -24.9 -29.7
C15 -1.028 1.082 -1.171 20.6 -7.7 -29.9
C16 -0.808 2.445 -1.141 -21.5 -4.0 47.0
H17 -0.836 4.944 0.984 0.7 2.2 14.9
H18 -0.278 4.960 -0.602 -32.4 -18.5 29.7
H19 -1.799 2.978 2.103 8.0 -3.3 -23.2
H20 -2.136 0.650 1.941 -14.9 -21.9 31.1
H21 -2.572 -1.373 0.495 13.3 -0.3 -8.4
H22 -1.823 -1.441 -1.150 -0.6 -0.8 -0.6
H23 1.463 -2.855 1.446 0.0 -0.4 -24.4
H24 2.886 -2.807 -1.365 -2.4 -4.7 28.5
H25 -0.751 0.540 -2.101 -8.5 7.3 18.8
H26 -0.463 2.946 -1.971 16.6 22.2 -41.1